Deprotonation enthalpies, computed (gas phase, 298.15 K, from a machine-learned potential, ±0.02 eV)

CN(C)C1CC(=O)N(C(=O)O)C1:

| ion formed | atom | deprotonation enthalpy (eV) |
| --- | --- | --- |
| CN(C)C1CC(=O)N(C(=O)[O-])C1 | O | 14.813 |
| CN(C)C1[CH-]C(=O)N(C(=O)O)C1 | C | 14.970 |

C=CCC(F)OC(C)=O:

| ion formed | atom | deprotonation enthalpy (eV) |
| --- | --- | --- |
| C=CCC(F)OC([CH2-])=O | C | 15.707 |